## Calculated tautomeric equilibria (isolated molecules, 298.15 K, ±2 kJ/mol)

| tautomer A | tautomer B | ΔH (A to B) (kJ/mol) | ΔG (A to B) (kJ/mol) |
| --- | --- | --- | --- |
| CC(CC1CCC1)OC(=O)CC=O | CC(CC1CCC1)OC(=O)C=CO | -16 | -10 |
| CC(CCC#N)OC(=O)CS | CC(CCC#N)OC(O)C=S | 116 | 118 |
| CC(CCC#N)OC(=O)CS | CC(CCC#N)OC(O)=CS | 90 | 92 |
| CC(CCCO)OC(=O)COC(F)(F)F | CC(CCCO)OC(O)=COC(F)(F)F | 103 | 103 |
| CC(CCCl)OC(=O)CC(F)(F)F | CC(CCCl)OC(O)=CC(F)(F)F | 99 | 98 |